Conformers, computed (isolated molecules, atoms numbered as in the SMILES, hydrogens last, machine-learned potential, ±0.1 kcal/mol):

**CC[Si](C)(C)[C@H]1CCC[C@@H]2CCCC[C@@H]21**

| conformer | shape | relative energy (kcal/mol) |
| --- | --- | --- |
| 1 | C1-C2-Si3-C4 177°; C2-Si3-C6-C7 51° | 0.00 |
| 2 | C1-C2-Si3-C4 57°; C2-Si3-C6-C7 172° | 0.04 |
| 3 | C1-C2-Si3-C4 -63°; C2-Si3-C6-C7 170° | 0.28 |
| 4 | C1-C2-Si3-C4 -173°; C2-Si3-C6-C7 -75° | 0.77 |
| 5 | C1-C2-Si3-C4 55°; C2-Si3-C6-C7 -81° | 1.89 |

**CC[Si](C)(C)[C@H]1CN[C@H]2CN[C@@H](CC(=O)c3ccccc3)[C@H]12**

| conformer | shape | relative energy (kcal/mol) |
| --- | --- | --- |
| 1 | C1-C2-Si3-C4 -63°; C2-Si3-C6-C7 -80°; N11-C12-C13-C14 -67°; C12-C13-C14-O15 -3°; C13-C14-C16-C17 179° | 0.00 |
| 2 | C1-C2-Si3-C4 43°; C2-Si3-C6-C7 -70°; N11-C12-C13-C14 -67°; C12-C13-C14-O15 -4°; C13-C14-C16-C17 -180° | 0.41 |
| 3 | C1-C2-Si3-C4 66°; C2-Si3-C6-C7 161°; N11-C12-C13-C14 -67°; C12-C13-C14-O15 -3°; C13-C14-C16-C17 -1° | 0.62 |
| 4 | C1-C2-Si3-C4 -180°; C2-Si3-C6-C7 63°; N11-C12-C13-C14 -164°; C12-C13-C14-O15 3°; C13-C14-C16-C17 2° | 1.40 |
| 5 | C1-C2-Si3-C4 -178°; C2-Si3-C6-C7 -67°; N11-C12-C13-C14 -160°; C12-C13-C14-O15 3°; C13-C14-C16-C17 180° | 1.75 |

**CC[Si](C)(C)[C@H]1CN[C@H]2CN[C@@H](CC(=O)c3ccccc3)[C@@H]12**

| conformer | shape | relative energy (kcal/mol) |
| --- | --- | --- |
| 1 | C1-C2-Si3-C4 177°; C2-Si3-C6-C7 180°; N11-C12-C13-C14 -69°; C12-C13-C14-O15 2°; C13-C14-C16-C17 175° | 0.00 |
| 2 | C1-C2-Si3-C4 58°; C2-Si3-C6-C7 179°; N11-C12-C13-C14 -69°; C12-C13-C14-O15 2°; C13-C14-C16-C17 -5° | 0.21 |
| 3 | C1-C2-Si3-C4 53°; C2-Si3-C6-C7 -61°; N11-C12-C13-C14 -69°; C12-C13-C14-O15 2°; C13-C14-C16-C17 175° | 0.26 |
| 4 | C1-C2-Si3-C4 178°; C2-Si3-C6-C7 -58°; N11-C12-C13-C14 -159°; C12-C13-C14-O15 -9°; C13-C14-C16-C17 -179° | 1.25 |
| 5 | C1-C2-Si3-C4 -68°; C2-Si3-C6-C7 63°; N11-C12-C13-C14 -162°; C12-C13-C14-O15 -5°; C13-C14-C16-C17 -4° | 1.62 |